**Tautomers (computed, isolated molecules, 298.15 K, machine-learned potential, ±0.7 kcal/mol)**

tautomer A: tautomer B; ΔH (A to B) (kcal/mol); ΔG (A to B) (kcal/mol); B at equilibrium (%)
- Nc1ccc(CC(O)(O)C=C(O)O)cc1: Nc1ccc(CC(O)(O)CC(=O)O)cc1; -22.2; -22.3; >99